Geometry and vibrations of CC(=O)/C=C/C=C\[C@H]1CO1, C8H10O2, computed (gas phase, Å, at the energy minimum):

Harmonic vibrations (cm^-1): 40, 57, 76, 131, 145, 182, 208, 292, 299, 351, 496, 509, 527, 590, 648, 780, 832, 848, 856, 875, 950, 982, 1006, 1019, 1047, 1061, 1096, 1159, 1165, 1186, 1252, 1278, 1283, 1293, 1334, 1375, 1398, 1467, 1480, 1489, 1527, 1647, 1694, 1729, 3047, 3110, 3119, 3157, 3164, 3166, 3173, 3179, 3188, 3207
Zero-point energy: 4.412 eV
Entropy at 298.15 K (vibrations below 60 cm^-1 counted as 60): 430.0 J/(mol K)
Rotational constants (GHz): 3.778, 0.462, 0.425

20
CC(=O)/C=C/C=C\[C@H]1CO1 C8H10O2
C -0.24 -1.93 -2.57
C 1.14 -2.08 -1.98
O 1.94 -2.88 -2.45
C 1.54 -1.24 -0.84
C 0.74 -0.34 -0.24
C 1.17 0.47 0.88
C 0.40 1.35 1.55
C -1.01 1.65 1.28
C -1.91 2.00 2.39
O -1.40 3.01 1.53
H -0.41 -0.91 -2.91
H -0.34 -2.62 -3.40
H -1.00 -2.16 -1.82
H 2.55 -1.40 -0.48
H -0.27 -0.20 -0.62
H 2.19 0.34 1.20
H 0.84 1.90 2.38
H -1.46 1.23 0.40
H -1.51 2.01 3.40
H -2.97 1.81 2.29